Bonds broken and formed, calculated (isolated molecules, 298.15 K, bond dissociation enthalpies in kJ/mol, ±2 kJ/mol)

CC(C)(C)c1cnon1 + OO → Oc1cnon1 + CC(C)(C)O: ΔH -229.8 kJ/mol
  broken: C-C in CC(C)(C)c1cnon1 456.9, O-O in OO 209.5
  formed: C-O in Oc1cnon1 494.1, C-O in CC(C)(C)O 402.1

C=Cc1ncccc1C(=O)OC + CCl → C + C=Cc1ncc(Cl)cc1C(=O)OC: ΔH -17.0 kJ/mol
  broken: H-C in C=Cc1ncccc1C(=O)OC 476.3, C-Cl in CCl 349.7
  formed: H-C in C 438.0, C-Cl in C=Cc1ncc(Cl)cc1C(=O)OC 405.0

CS(=O)(=O)CC(=O)C=CCCl + CCl → CCCl + CS(=O)(=O)CC(=O)C=CCl: ΔH -2.5 kJ/mol
  broken: C-C in CS(=O)(=O)CC(=O)C=CCCl 415.1, C-Cl in CCl 349.7
  formed: C-C in CCCl 373.0, C-Cl in CS(=O)(=O)CC(=O)C=CCl 394.3